# Conformers, calculated (gas phase, atoms numbered as in the SMILES, hydrogens last, ±0.4 kJ/mol)

## Cc1c([C@H](C)[C@H]2CC[C@@H]3N[C@@H]3[C@H]2C(F)F)ccc2c1OC[C@H](F)C2

{"conformer": "1", "shape": "C2-C3-C4-C5 75°; C3-C4-C6-C7 -167°; C11-C12-C13-F14 53°", "delta_e_kj_per_mol": 0.00}
{"conformer": "2", "shape": "C2-C3-C4-C5 -152°; C3-C4-C6-C7 87°; C11-C12-C13-F14 60°", "delta_e_kj_per_mol": 4.61}
{"conformer": "3", "shape": "C2-C3-C4-C5 -161°; C3-C4-C6-C7 86°; C11-C12-C13-F14 -42°", "delta_e_kj_per_mol": 7.19}
{"conformer": "4", "shape": "C2-C3-C4-C5 -152°; C3-C4-C6-C7 86°; C11-C12-C13-F14 -41°", "delta_e_kj_per_mol": 7.20}
{"conformer": "5", "shape": "C2-C3-C4-C5 -110°; C3-C4-C6-C7 177°; C11-C12-C13-F14 -173°", "delta_e_kj_per_mol": 7.62}

## Cc1c([C@H]([C@H]2C[C@@H]2NN)C(F)(F)F)noc1N(O)C=O

{"conformer": "1", "shape": "C2-C3-C4-C5 59°; C3-C4-C5-C6 74°; C6-C7-N8-N9 89°; C7-N8-N9-H30 -83°; C3-C4-C10-F11 69°; hydrogen bond O18-H···O20 1.92 Å", "delta_e_kj_per_mol": 0.00}
{"conformer": "2", "shape": "C2-C3-C4-C5 -153°; C3-C4-C5-C6 82°; C6-C7-N8-N9 89°; C7-N8-N9-H30 33°; C3-C4-C10-F11 66°; hydrogen bond O18-H···O20 1.92 Å", "delta_e_kj_per_mol": 1.66}
{"conformer": "3", "shape": "C2-C3-C4-C5 -148°; C3-C4-C5-C6 83°; C6-C7-N8-N9 -141°; C7-N8-N9-H30 29°; C3-C4-C10-F11 -171°; hydrogen bond O18-H···O20 1.92 Å", "delta_e_kj_per_mol": 4.07}
{"conformer": "4", "shape": "C2-C3-C4-C5 -147°; C3-C4-C5-C6 83°; C6-C7-N8-N9 88°; C7-N8-N9-H30 -153°; C3-C4-C10-F11 -173°; hydrogen bond O18-H···O20 1.92 Å", "delta_e_kj_per_mol": 5.83}

## Cc1c([C@H]([C@@H]2C[C@H]2NN)C(F)(F)F)noc1N(O)C=O

{"conformer": "1", "shape": "C2-C3-C4-C5 47°; C3-C4-C5-C6 143°; C6-C7-N8-N9 -88°; C7-N8-N9-H30 -33°; C3-C4-C10-F11 -53°; hydrogen bond O18-H···O20 1.92 Å", "delta_e_kj_per_mol": 0.00}
{"conformer": "2", "shape": "C2-C3-C4-C5 -148°; C3-C4-C5-C6 154°; C6-C7-N8-N9 150°; C7-N8-N9-H30 -74°; C3-C4-C10-F11 -53°; hydrogen bond O18-H···O20 1.93 Å", "delta_e_kj_per_mol": 4.79}
{"conformer": "3", "shape": "C2-C3-C4-C5 43°; C3-C4-C5-C6 137°; C6-C7-N8-N9 29°; C7-N8-N9-H30 -90°; C3-C4-C10-F11 66°; hydrogen bond O18-H···O20 1.93 Å", "delta_e_kj_per_mol": 8.05}
{"conformer": "4", "shape": "C2-C3-C4-C5 -94°; C3-C4-C5-C6 25°; C6-C7-N8-N9 -86°; C7-N8-N9-H30 -86°; C3-C4-C10-F11 -53°; hydrogen bond O18-H···O20 1.93 Å", "delta_e_kj_per_mol": 8.22}
{"conformer": "5", "shape": "C2-C3-C4-C5 -99°; C3-C4-C5-C6 25°; C6-C7-N8-N9 -71°; C7-N8-N9-H30 29°; C3-C4-C10-F11 -54°; hydrogen bond O18-H···O20 1.92 Å", "delta_e_kj_per_mol": 12.23}

## Cc1c([C@H]([C@@H]2C[C@@H]2NN)C(F)(F)F)noc1N(O)C=O

{"conformer": "1", "shape": "C2-C3-C4-C5 -145°; C3-C4-C5-C6 149°; C6-C7-N8-N9 85°; C7-N8-N9-H30 -82°; C3-C4-C10-F11 -52°; hydrogen bond O18-H···O20 1.92 Å", "delta_e_kj_per_mol": 0.00}
{"conformer": "2", "shape": "C2-C3-C4-C5 -142°; C3-C4-C5-C6 157°; C6-C7-N8-N9 -159°; C7-N8-N9-H30 162°; C3-C4-C10-F11 -52°; hydrogen bond O18-H···O20 1.92 Å", "delta_e_kj_per_mol": 2.31}
{"conformer": "3", "shape": "C2-C3-C4-C5 -143°; C3-C4-C5-C6 160°; C6-C7-N8-N9 -157°; C7-N8-N9-H30 167°; C3-C4-C10-F11 -171°; hydrogen bond O18-H···O20 1.99 Å", "delta_e_kj_per_mol": 5.84}
{"conformer": "4", "shape": "C2-C3-C4-C5 -143°; C3-C4-C5-C6 162°; C6-C7-N8-N9 -143°; C7-N8-N9-H30 -95°; C3-C4-C10-F11 -51°; hydrogen bond O18-H···O20 1.93 Å", "delta_e_kj_per_mol": 7.62}
{"conformer": "5", "shape": "C2-C3-C4-C5 68°; C3-C4-C5-C6 156°; C6-C7-N8-N9 86°; C7-N8-N9-H30 87°; C3-C4-C10-F11 -161°; hydrogen bond O18-H···O20 1.92 Å", "delta_e_kj_per_mol": 9.47}

## Cc1c(C(F)F)cc2c(S)snc2c1CN

{"conformer": "1", "shape": "C2-C3-C4-F5 65°; C8-C9-S10-H22 -179°; C13-C14-C15-N16 74°; C14-C15-N16-H25 -62°", "delta_e_kj_per_mol": 0.00}
{"conformer": "2", "shape": "C2-C3-C4-F5 -66°; C8-C9-S10-H22 -81°; C13-C14-C15-N16 -94°; C14-C15-N16-H25 62°", "delta_e_kj_per_mol": 0.08}
{"conformer": "3", "shape": "C2-C3-C4-F5 66°; C8-C9-S10-H22 66°; C13-C14-C15-N16 -73°; C14-C15-N16-H25 -54°", "delta_e_kj_per_mol": 0.17}
{"conformer": "4", "shape": "C2-C3-C4-F5 63°; C8-C9-S10-H22 -178°; C13-C14-C15-N16 -99°; C14-C15-N16-H25 61°", "delta_e_kj_per_mol": 1.34}
{"conformer": "5", "shape": "C2-C3-C4-F5 63°; C8-C9-S10-H22 -178°; C13-C14-C15-N16 69°; C14-C15-N16-H25 -61°", "delta_e_kj_per_mol": 2.69}

## Cc1c(C(N)=O)cc(N(C)C)c2c1CCS2

{"conformer": "1", "shape": "C2-C3-C4-N5 -145°; C3-C4-N5-H20 173°; C7-C8-N9-C10 110°", "delta_e_kj_per_mol": 0.00}
{"conformer": "2", "shape": "C2-C3-C4-N5 -146°; C3-C4-N5-H20 22°; C7-C8-N9-C10 -116°", "delta_e_kj_per_mol": 0.19}
{"conformer": "3", "shape": "C2-C3-C4-N5 -39°; C3-C4-N5-H20 -169°; C7-C8-N9-C10 18°", "delta_e_kj_per_mol": 4.44}
{"conformer": "4", "shape": "C2-C3-C4-N5 -38°; C3-C4-N5-H20 -17°; C7-C8-N9-C10 115°", "delta_e_kj_per_mol": 4.49}
{"conformer": "5", "shape": "C2-C3-C4-N5 -146°; C3-C4-N5-H20 175°; C7-C8-N9-C10 -110°", "delta_e_kj_per_mol": 13.35}